# Heats of reaction, computed (gas phase, 298.15 K, ±0.6 kcal/mol)

| reaction | heat of reaction (kcal/mol) |
| --- | --- |
| CC1(N)OCCO1 + ClCl (chlorine) -> NC1(CCl)OCCO1 + Cl (hydrogen chloride) | -26.6 |
| CC1(N)OCCO1 + ClCl (chlorine) -> CC1(N)OCC(Cl)O1 + Cl (hydrogen chloride) | -33.0 |
| NCCCC(Cl)C1CO1 -> NCCCC=C1CO1 + Cl (hydrogen chloride) | 22.5 |
| NCCCC(Cl)C1CO1 + O (water) -> NCCCC(O)C1CO1 + Cl (hydrogen chloride) | 4.1 |
| N#Cc1ccc(COP(=O)(O)OP(=O)(O)O)cc1 + ClCl (chlorine) -> N#Cc1ccc(COP(=O)(O)OP(=O)(O)O)c(Cl)c1 + Cl (hydrogen chloride) | -27.9 |
| N#Cc1ccc(COP(=O)(O)OP(=O)(O)O)cc1 + ClCl (chlorine) -> N#Cc1ccc(C(Cl)OP(=O)(O)OP(=O)(O)O)cc1 + Cl (hydrogen chloride) | -26.7 |
| CCN1CCCC(NN)C1Br + ClCl (chlorine) -> CCN1C(Cl)CCC(NN)C1Br + Cl (hydrogen chloride) | -31.4 |
| CCN1CCCC(NN)C1Br + N (ammonia) -> CCN1CCCC(NN)C1N + Br (hydrogen bromide) | 12.3 |
| C=NC(=O)CC(F)(F)F + [H][H] (hydrogen) -> CNC(=O)CC(F)(F)F | -38.7 |
| C=NC(=O)CC(F)(F)F + C (methane) -> C=NC(=O)CC + FC(F)F (fluoroform) | 5.9 |
| NCOC(=O)CC1CC1 + ClCl (chlorine) -> NCOC(=O)C(Cl)C1CC1 + Cl (hydrogen chloride) | -27.2 |
| NCOC(=O)CC1CC1 + ClCl (chlorine) -> NCOC(=O)CC1CC1Cl + Cl (hydrogen chloride) | -29.4 |
| CP(C)NCC(=O)O + CN (methylamine) -> CNC(=O)CNP(C)C + O (water) | -8.0 |
| CP(C)NCC(=O)O + ClCl (chlorine) -> CP(CCl)NCC(=O)O + Cl (hydrogen chloride) | -27.0 |
| CSCC(C)OC(=O)CC1CO1 + ClCl (chlorine) -> CSCC(C)OC(=O)CC1OC1Cl + Cl (hydrogen chloride) | -31.0 |
| CSCC(C)OC(=O)CC1CO1 + ClCl (chlorine) -> CSCC(C)OC(=O)C(Cl)C1CO1 + Cl (hydrogen chloride) | -24.4 |